# Conformers (computed, isolated molecules, atoms numbered as in the SMILES, hydrogens last, from a machine-learned potential, ±0.1 kcal/mol)

## CN(C)[C@]1(CSc2cccnc2)C[C@@H](P(C)C)CC[C@@H]1C(N)=O

conformer	shape	energy above the lowest (kcal/mol)
1	C1-N2-C4-C5 -34°; N2-C4-C5-S6 -60°; C4-C5-S6-C7 -83°; C5-S6-C7-C8 -52°; C13-C14-P15-C16 -68°; N2 on C4 axial; C5 on C4 equatorial; P15 on C14 equatorial; C21 on C20 equatorial	0.00
2	C1-N2-C4-C5 -58°; N2-C4-C5-S6 -174°; C4-C5-S6-C7 -173°; C5-S6-C7-C8 177°; C13-C14-P15-C16 42°; N2 on C4 axial; C5 on C4 equatorial; P15 on C14 equatorial; C21 on C20 equatorial	0.01
3	C1-N2-C4-C5 44°; N2-C4-C5-S6 53°; C4-C5-S6-C7 134°; C5-S6-C7-C8 -87°; C13-C14-P15-C16 50°; N2 on C4 axial; C5 on C4 equatorial; P15 on C14 equatorial; C21 on C20 equatorial; hydrogen bond N22-H···N2 1.99 Å	2.84
4	C1-N2-C4-C5 -42°; N2-C4-C5-S6 -66°; C4-C5-S6-C7 180°; C5-S6-C7-C8 -81°; C13-C14-P15-C16 45°; N2 on C4 axial; C5 on C4 equatorial; P15 on C14 equatorial; C21 on C20 equatorial	4.07
5	C1-N2-C4-C5 43°; N2-C4-C5-S6 168°; C4-C5-S6-C7 94°; C5-S6-C7-C8 -136°; C13-C14-P15-C16 -179°; N2 on C4 axial; C5 on C4 equatorial; P15 on C14 equatorial; C21 on C20 equatorial	6.19

## FC[C@H](F)CC1CC1

conformer	shape	energy above the lowest (kcal/mol)
1	F1-C2-C3-F4 71°; C2-C3-C5-C6 -65°; C3-C5-C6-C7 157°	0.00
2	F1-C2-C3-F4 -174°; C2-C3-C5-C6 -177°; C3-C5-C6-C7 154°	0.38
3	F1-C2-C3-F4 -69°; C2-C3-C5-C6 57°; C3-C5-C6-C7 -92°	0.76
4	F1-C2-C3-F4 -67°; C2-C3-C5-C6 -71°; C3-C5-C6-C7 -78°	0.90
5	F1-C2-C3-F4 -66°; C2-C3-C5-C6 -176°; C3-C5-C6-C7 -85°	1.19

18
FC[C@H](F)CC1CC1 conformer 1, 0.00 kcal/mol
F -0.725 -1.993 1.177
C -1.142 -1.713 -0.114
C 0.032 -1.356 -0.987
F 0.777 -2.508 -1.216
C 0.946 -0.296 -0.408
C 0.266 1.039 -0.275
C 0.790 2.035 0.718
C -0.526 1.353 0.966
H -1.639 -2.599 -0.504
H -1.840 -0.879 -0.070
H -0.363 -1.034 -1.955
H 1.815 -0.218 -1.063
H 1.299 -0.636 0.567
H -0.116 1.456 -1.199
H 1.632 1.734 1.323
H 0.776 3.079 0.444
H -1.425 1.941 0.864
H -0.558 0.593 1.732

18
FC[C@H](F)CC1CC1 conformer 2, 0.38 kcal/mol
F 1.416 1.834 -1.967
C 0.102 1.471 -2.213
C -0.233 0.262 -1.368
F -1.507 -0.143 -1.767
C -0.241 0.547 0.113
C -0.499 -0.685 0.937
C 0.012 -0.742 2.346
C 0.655 -1.585 1.277
H -0.000 1.239 -3.271
H -0.541 2.312 -1.954
H 0.454 -0.555 -1.600
H -0.996 1.312 0.312
H 0.730 0.970 0.378
H -1.445 -1.172 0.750
H 0.565 0.114 2.706
H -0.591 -1.239 3.089
H 1.636 -1.289 0.932
H 0.483 -2.650 1.302

18
FC[C@H](F)CC1CC1 conformer 3, 0.76 kcal/mol
F 2.701 -1.371 -1.518
C 1.518 -1.038 -0.884
C 1.190 0.407 -1.144
F 2.127 1.193 -0.477
C -0.197 0.806 -0.676
C -0.441 0.545 0.787
C -1.045 -0.762 1.221
C -1.853 0.506 1.290
H 0.730 -1.678 -1.282
H 1.639 -1.221 0.182
H 1.312 0.613 -2.208
H -0.935 0.267 -1.275
H -0.324 1.868 -0.895
H 0.292 0.979 1.453
H -1.304 -1.474 0.451
H -0.710 -1.199 2.149
H -2.059 0.922 2.264
H -2.642 0.636 0.563

18
FC[C@H](F)CC1CC1 conformer 4, 0.90 kcal/mol
F -3.087 1.370 -0.742
C -1.753 1.470 -0.398
C -1.375 0.371 0.556
F -2.038 0.596 1.758
C 0.116 0.325 0.832
C 0.925 -0.155 -0.345
C 0.969 -1.628 -0.644
C 2.184 -0.932 -0.095
H -1.164 1.396 -1.312
H -1.594 2.441 0.071
H -1.728 -0.586 0.170
H 0.265 -0.356 1.671
H 0.452 1.311 1.159
H 0.948 0.502 -1.204
H 0.426 -2.283 0.022
H 0.987 -1.942 -1.676
H 3.020 -0.775 -0.758
H 2.448 -1.125 0.935

## CN(C)C1(C)CCCCC1

conformer	shape	energy above the lowest (kcal/mol)
1	C1-N2-C4-C5 64°; N2 on C4 axial; C5 on C4 equatorial	0.00
2	C1-N2-C4-C5 -63°; N2 on C4 equatorial; C5 on C4 axial	1.35
3	C1-N2-C4-C5 68°; N2 on C4 equatorial; C5 on C4 axial	2.38
4	C1-N2-C4-C5 -79°; N2 on C4 axial; C5 on C4 equatorial	5.11
5	C1-N2-C4-C5 -73°	5.61

## CN(C)N1CCC(C2CC2)CC1

conformer	shape	energy above the lowest (kcal/mol)
1	C1-N2-N4-C5 -161°; C6-C7-C8-C9 150°; N2 on N4 equatorial; C8 on C7 equatorial	0.00
2	C1-N2-N4-C5 -84°; C6-C7-C8-C9 -84°	0.61
3	C1-N2-N4-C5 44°; C6-C7-C8-C9 -156°	1.19
4	C1-N2-N4-C5 151°; C6-C7-C8-C9 150°	1.97
5	C1-N2-N4-C5 48°; C6-C7-C8-C9 -156°	2.25